A relaxed molecule: computed positions (Å); atoms in the order of the SMILES, hydrogens last

C=C(CO/C=C/S(C)(=O)=O)C(C)(C)C:

atom x y z
C1 -1.076 -0.629 -1.555
C2 0.177 -0.271 -1.273
C3 1.121 -1.259 -0.626
O4 0.478 -2.408 -0.080
C5 -0.113 -2.270 1.112
C6 -0.235 -1.151 1.838
S7 -0.969 -1.263 3.409
C8 -2.529 -0.458 3.204
O9 -1.228 -2.643 3.701
O10 -0.196 -0.463 4.314
C11 0.771 1.094 -1.584
C12 -0.153 1.920 -2.475
C13 2.115 0.925 -2.303
C14 0.996 1.868 -0.278
H15 -1.440 -1.613 -1.299
H16 -1.764 0.042 -2.044
H17 1.805 -1.659 -1.371
H18 1.719 -0.784 0.155
H19 -0.500 -3.209 1.482
H20 0.109 -0.172 1.546
H21 -3.131 -1.022 2.498
H22 -2.361 0.558 2.858
H23 -2.993 -0.449 4.188
H24 -0.354 1.412 -3.417
H25 -1.103 2.126 -1.983
H26 0.320 2.877 -2.696
H27 1.995 0.351 -3.224
H28 2.853 0.421 -1.679
H29 2.520 1.904 -2.563
H30 1.423 2.848 -0.498
H31 0.052 2.020 0.246
H32 1.686 1.356 0.393

Double bonds: C1=C2, C5=C6, S7=O9, S7=O10

C5=C6 E: O4 and S7 on opposite sides